## Calculated reaction enthalpies from bond strengths (isolated molecules, 298.15 K, bond dissociation enthalpies in kJ/mol, ±2 kJ/mol)

N#Cc1ccc(C=NOC(=O)CCO)cc1 + CCl (chloromethane) -> CCO (ethanol) + N#Cc1ccc(C=NOC(=O)CCl)cc1; broken C-C in N#Cc1ccc(C=NOC(=O)CCO)cc1 356.1, C-Cl in CCl (chloromethane) 349.7; formed C-C in CCO (ethanol) 363.9, C-Cl in N#Cc1ccc(C=NOC(=O)CCl)cc1 315.2; ΔH 705.8 - 679.1 = 26.7 kJ/mol

Cc1ccncc1CN + BrBr (bromine) -> Cc1ccncc1Br + NCBr; broken C-C in Cc1ccncc1CN 401.4, Br-Br in BrBr (bromine) 192.5; formed C-Br in Cc1ccncc1Br 345.8, C-Br in NCBr 285.1; ΔH 593.9 - 630.9 = -37.0 kJ/mol